Conformers of C[C@H]1CCC[C@H](OC(=O)[C@@H]2[C@H](C)CCC[C@H]2F)C1, computed (gas phase, atoms numbered as in the SMILES, hydrogens last, machine-learned potential, ±0.4 kJ/mol)

| conformer | shape | relative energy (kJ/mol) |
| --- | --- | --- |
| 1 | C5-C6-O7-C8 159°; C6-O7-C8-O9 -4°; O7-C8-C10-C11 98°; C1 on C2 equatorial; O7 on C6 axial; C8 on C10 equatorial; C12 on C11 axial; F17 on C16 equatorial | 0.00 |
| 2 | C5-C6-O7-C8 159°; C6-O7-C8-O9 -2°; O7-C8-C10-C11 101°; C1 on C2 equatorial; O7 on C6 axial; C8 on C10 equatorial; C12 on C11 axial; F17 on C16 equatorial | 0.03 |
| 3 | C5-C6-O7-C8 81°; C6-O7-C8-O9 1°; O7-C8-C10-C11 -83°; C1 on C2 equatorial; O7 on C6 axial; C8 on C10 equatorial; C12 on C11 axial; F17 on C16 equatorial | 1.00 |
| 4 | C5-C6-O7-C8 154°; C6-O7-C8-O9 1°; O7-C8-C10-C11 -104° | 17.30 |
| 5 | C5-C6-O7-C8 154°; C6-O7-C8-O9 -1°; O7-C8-C10-C11 -102° | 18.89 |